One bond to hydrogen stretched or pressed: computed positions (Å) and forces (kJ/mol/Å, ±0.9); atoms in the order of the SMILES, hydrogens last

molecule,bond,relaxed length (Å),length (Å),"force on H, away from its neighbour (kJ/mol/Å)",energy above the relaxed shape (kJ/mol)
C=CCC[C@H](O)C#N,C3–H12,1.089,1.307,-381.5,50.8

C=CCC[C@H](O)C#N:

atom x y z Fx Fy Fz
C1 1.723 -1.289 -1.288 -1.0 -2.7 0.5
C2 1.069 -1.411 -0.134 13.4 20.7 -8.4
C3 0.945 -0.325 0.889 179.6 250.7 -86.5
C4 -0.502 0.133 1.074 15.6 15.6 -3.2
C5 -1.049 0.793 -0.181 1.9 4.7 -0.2
O6 -0.285 1.960 -0.421 -5.5 0.0 -1.3
C7 -2.478 1.125 -0.012 -4.9 1.7 -0.1
N8 -3.598 1.390 0.103 5.1 -1.5 0.1
H9 1.777 -2.104 -1.995 -0.5 -1.9 -1.2
H10 2.231 -0.368 -1.546 -0.3 0.6 1.7
H11 0.568 -2.348 0.091 -1.4 0.9 3.7
H12 1.685 0.696 0.547 -215.0 -298.4 101.3
H13 1.311 -0.688 1.851 10.7 14.2 -3.3
H14 -1.141 -0.717 1.324 3.2 -2.2 -1.0
H15 -0.570 0.850 1.892 -0.4 -0.9 -0.7
H16 -0.969 0.099 -1.021 0.4 -1.6 -1.7
H17 -0.592 2.371 -1.233 -0.7 -0.1 0.2